Conformers (calculated, gas phase, atoms numbered as in the SMILES, hydrogens last, ±0.4 kJ/mol)

C[S@@](=O)/C=C/[C@H](O)C1CC1

conformer: shape, ΔE (kJ/mol)
- 1: C1-S2-C4-C5 -119°; C4-C5-C6-O7 1°; C5-C6-O7-H17 -168°; C5-C6-C8-C9 -88°, 0.0
- 2: C1-S2-C4-C5 -118°; C4-C5-C6-O7 -2°; C5-C6-O7-H17 164°; C5-C6-C8-C9 152°, 6.2
- 3: C1-S2-C4-C5 -121°; C4-C5-C6-O7 7°; C5-C6-O7-H17 -161°; C5-C6-C8-C9 47°, 7.3
- 4: C1-S2-C4-C5 -115°; C4-C5-C6-O7 -122°; C5-C6-O7-H17 -162°; C5-C6-C8-C9 -89°, 7.7
- 5: C1-S2-C4-C5 123°; C4-C5-C6-O7 6°; C5-C6-O7-H17 -165°; C5-C6-C8-C9 -158°, 8.4

C[S@@](=O)/C=C\[C@@H](O)C1CC1

- 1: C1-S2-C4-C5 -97°; C4-C5-C6-O7 40°; C5-C6-O7-H17 -76°; C5-C6-C8-C9 -86°; hydrogen bond O7-H···O3 1.76 Å, 0.0
- 2: C1-S2-C4-C5 -150°; C4-C5-C6-O7 -27°; C5-C6-O7-H17 75°; C5-C6-C8-C9 154°; hydrogen bond O7-H···O3 1.86 Å, 4.3
- 3: C1-S2-C4-C5 -156°; C4-C5-C6-O7 -19°; C5-C6-O7-H17 74°; C5-C6-C8-C9 20°; hydrogen bond O7-H···O3 1.91 Å, 6.7

C[S@@](=O)/C=C\[C@H](O)C1CC1

- 1: C1-S2-C4-C5 -90°; C4-C5-C6-O7 32°; C5-C6-O7-H17 -71°; C5-C6-C8-C9 -84°; hydrogen bond O7-H···O3 1.77 Å, 0.0
- 2: C1-S2-C4-C5 -145°; C4-C5-C6-O7 -26°; C5-C6-O7-H17 70°; C5-C6-C8-C9 157°; hydrogen bond O7-H···O3 1.80 Å, 7.0
- 3: C1-S2-C4-C5 -171°; C4-C5-C6-O7 -127°; C5-C6-O7-H17 -164°; C5-C6-C8-C9 -88°, 14.2